# Reaction enthalpies from bond strengths, computed (gas phase, 298.15 K, bond dissociation enthalpies in kJ/mol, machine-learned potential, ±1.9 kJ/mol)

CC(=O)C=CN(C)C + [H][H] (hydrogen) → CC=O (acetaldehyde) + C=CN(C)C
Broken: C-C in CC(=O)C=CN(C)C 426.0, H-H in [H][H] (hydrogen) 435.4
Formed: C-H in CC=O (acetaldehyde) 372.9, C-H in C=CN(C)C 471.1
ΔH = 861.4 - 844.0 = 17.4 kJ/mol